# Enthalpies of isomers, computed (isolated molecules, 298.15 K)

## C5H7Cl (±0.3 kcal/mol)

isomer: ΔH relative to the lowest isomer listed (kcal/mol)
C=C=CCCCl: 9.5
C=C(Cl)C1CC1: 3.9
C=CC/C=C\Cl: 0.0

## C10H12F2OS (±0.6 kcal/mol)

CSc1c(CCO)cccc1C(F)F: 3.1
CS[C@@H](Cc1ccccc1)OC(F)F: 0.0

## C14H16O (±0.2 kcal/mol)

C=CC(C=C)O/C=C/c1ccc(C)cc1: 1.0
C=CC(C=C)O/C=C\c1ccc(C)cc1: 0.0